Conformers (computed, isolated molecules, atoms numbered as in the SMILES, hydrogens last, from a machine-learned potential, ±0.4 kJ/mol)

C(=C/C1CCC1)/c1cccs1:

conformer: shape | ΔE (kJ/mol)
1: C1-C2-C3-C4 -107°; C2-C1-C7-C8 34° | 0.0
2: C1-C2-C3-C4 -98°; C2-C1-C7-C8 27° | 3.9
3: C1-C2-C3-C4 -160°; C2-C1-C7-C8 -29° | 4.0
4: C1-C2-C3-C4 -152°; C2-C1-C7-C8 -32° | 5.3

C(=C/[C@H]1CO1)/c1ccccc1:

1: C1-C2-C3-C4 136°; C2-C1-C6-C7 -36° | 0.0
2: C1-C2-C3-C4 169°; C2-C1-C6-C7 42° | 1.6
3: C1-C2-C3-C4 54°; C2-C1-C6-C7 -146° | 6.1
4: C1-C2-C3-C4 -98°; C2-C1-C6-C7 -32° | 12.5